Calculated bond lengths and angles (isolated molecules, atoms numbered as in the SMILES, hydrogens last):

**CS(=O)(=O)[C@H](O)CS**

bond: length (Å)
C1-S2: 1.763
S2=O3: 1.438
S2=O4: 1.436
S2-C5: 1.814
C5-O6: 1.389
C5-C7: 1.528
C7-S8: 1.813

angle: value (degrees)
C1-S2-O3: 108.2
C1-S2-O4: 109.1
C1-S2-C5: 103.0
O3-S2-O4: 119.8
O3-S2-C5: 108.7
O4-S2-C5: 106.9
S2-C5-O6: 110.6
S2-C5-C7: 109.0
O6-C5-C7: 114.4
C5-C7-S8: 113.7

**COC(=O)[C@H](Cl)Oc1nnc(F)s1**

bond: length (Å)
C1-O2: 1.436
O2-C3: 1.327
C3=O4: 1.198
C3-C5: 1.527
C5-Cl6: 1.758
C5-O7: 1.414
O7-C8: 1.336
C8:N9: 1.290
N9:N10: 1.383
N10:C11: 1.278
C11-F12: 1.312
C11:S13: 1.735
S13:C8: 1.732

angle: value (degrees)
C1-O2-C3: 114.3
O2-C3-O4: 126.4
O2-C3-C5: 109.7
O4-C3-C5: 123.9
C3-C5-Cl6: 109.0
C3-C5-O7: 110.5
Cl6-C5-O7: 106.5
C5-O7-C8: 113.3
O7-C8-N9: 124.8
O7-C8-S13: 119.0
N9-C8-S13: 116.3
C8-N9-N10: 111.8
N9-N10-C11: 110.8
N10-C11-F12: 122.8

**CC(C)N1CC[C@H](CCCC2CC2)[C@H]2C[C@H]21**

bond: length (Å)
C1-C2: 1.524
C2-C3: 1.522
C2-N4: 1.469
N4-C5: 1.460
C5-C6: 1.516
C6-C7: 1.522
C7-C8: 1.526
C8-C9: 1.526
C9-C10: 1.525
C10-C11: 1.505
C11-C12: 1.501
C12-C13: 1.507
C7-C14: 1.519
C14-C15: 1.511
C15-C16: 1.513
C16-N4: 1.442
C13-C11: 1.500
C16-C14: 1.500

angle: value (degrees)
C1-C2-C3: 109.2
C1-C2-N4: 111.0
C3-C2-N4: 110.7
C2-N4-C5: 112.0
C2-N4-C16: 111.5
C5-N4-C16: 114.0
N4-C5-C6: 111.7
C5-C6-C7: 110.5
C6-C7-C8: 111.7
C6-C7-C14: 108.8
C8-C7-C14: 111.7
C7-C8-C9: 114.8
C8-C9-C10: 113.7
C9-C10-C11: 112.5

**CC(C)N1CC[C@H](CCCC2CC2)[C@H]2C[C@@H]21**

bond: length (Å)
C1-C2: 1.521
C2-C3: 1.520
C2-N4: 1.465
N4-C5: 1.504
C5-C6: 1.557
C6-C7: 1.571
C7-C8: 1.522
C8-C9: 1.521
C9-C10: 1.523
C10-C11: 1.505
C11-C12: 1.501
C12-C13: 1.507
C7-C14: 1.511
C14-C15: 1.515
C15-C16: 1.507
C16-N4: 1.432
C13-C11: 1.500
C16-C14: 1.484

angle: value (degrees)
C1-C2-C3: 109.5
C1-C2-N4: 110.6
C3-C2-N4: 109.4
C2-N4-C5: 113.7
C2-N4-C16: 113.9
C5-N4-C16: 104.1
N4-C5-C6: 116.1
C5-C6-C7: 115.1
C6-C7-C8: 112.8
C6-C7-C14: 101.9
C8-C7-C14: 113.2
C7-C8-C9: 112.9
C8-C9-C10: 113.1
C9-C10-C11: 112.7

**CC(C)N1CC[C@H](CCCC2CC2)[C@@H]2C[C@H]21**

bond: length (Å)
C1-C2: 1.520
C2-C3: 1.522
C2-N4: 1.465
N4-C5: 1.506
C5-C6: 1.556
C6-C7: 1.566
C7-C8: 1.520
C8-C9: 1.522
C9-C10: 1.523
C10-C11: 1.505
C11-C12: 1.502
C12-C13: 1.507
C7-C14: 1.516
C14-C15: 1.515
C15-C16: 1.508
C16-N4: 1.433
C13-C11: 1.500
C16-C14: 1.484

angle: value (degrees)
C1-C2-C3: 109.5
C1-C2-N4: 109.6
C3-C2-N4: 110.4
C2-N4-C5: 113.4
C2-N4-C16: 114.1
C5-N4-C16: 104.0
N4-C5-C6: 115.8
C5-C6-C7: 115.0
C6-C7-C8: 111.9
C6-C7-C14: 101.8
C8-C7-C14: 115.8
C7-C8-C9: 113.0
C8-C9-C10: 112.9
C9-C10-C11: 112.7

**CC(C)N1CC[C@H](CCCC2CC2)[C@@H]2C[C@@H]21**

bond: length (Å)
C1-C2: 1.530
C2-C3: 1.521
C2-N4: 1.461
N4-C5: 1.453
C5-C6: 1.519
C6-C7: 1.529
C7-C8: 1.528
C8-C9: 1.525
C9-C10: 1.524
C10-C11: 1.505
C11-C12: 1.502
C12-C13: 1.507
C7-C14: 1.515
C14-C15: 1.508
C15-C16: 1.508
C16-N4: 1.441
C13-C11: 1.500
C16-C14: 1.503

angle: value (degrees)
C1-C2-C3: 111.1
C1-C2-N4: 114.6
C3-C2-N4: 110.1
C2-N4-C5: 114.6
C2-N4-C16: 114.5
C5-N4-C16: 113.2
N4-C5-C6: 108.7
C5-C6-C7: 111.0
C6-C7-C8: 111.1
C6-C7-C14: 112.0
C8-C7-C14: 112.3
C7-C8-C9: 114.7
C8-C9-C10: 114.0
C9-C10-C11: 112.4